Enthalpies of isomers (calculated, gas phase, 298.15 K, ±1 kJ/mol):

**C14H11NO3**

| isomer | relative enthalpy (kJ/mol) |
| --- | --- |
| C=C/C=C(/C(=O)CC(=O)O)c1ccc(C#N)cc1 | 0.0 |
| C=C/C=C(\C(=O)CC(=O)O)c1ccc(C#N)cc1 | 7.6 |

**C7H14SSi**

| isomer | relative enthalpy (kJ/mol) |
| --- | --- |
| C[Si](C)(C)[C@H]1[C@@H]2[C@@H](S)[C@@H]21 | 0.0 |
| C[Si](C)(C)[C@@H]1[C@@H]2[C@H](S)[C@@H]21 | 18.8 |